Heats of reaction, computed (gas phase, 298.15 K, ±0.7 kcal/mol)

reaction: type, heat of reaction (kcal/mol), ΔG (kcal/mol)
C#CC1CC(CO)OC1=O = C#CC1CC(C=O)OC1=O + [H][H]: loss of hydrogen from the alcohol, 22.1, 13.1
C#CC1CC(CO)OC1=O + C = C#CC1CC(C)OC1=O + CO: exchange of groups with methane, 6.0, 3.8
C#CC1CC(CO)OC1=O + C = C#C + CC1CC(CO)OC1=O: exchange of groups with methane, 2.9, 3.0
C#CC1CC(CO)OC1=O + [H][H] = C=CC1CC(CO)OC1=O: hydrogenation of the C#C bond to C=C, -42.9, -33.9
C#CC1CC(CO)OC1=O = C#CC1CC(=C)OC1=O + O: loss of water, 8.2, -3.1
C#CC1CC(CO)OC1=O + ClCl = C#CC1CC(Cl)(CO)OC1=O + Cl: chlorination of a saturated carbon, -32.6, -31.8
C#CC1CC(CO)OC1=O + ClCl = C#CC1(Cl)CC(CO)OC1=O + Cl: chlorination of a saturated carbon, -25.2, -24.5
CSc1cc(-c2ccccc2)ccn1 + ClCl = CSc1cc(-c2cccc(Cl)c2)ccn1 + Cl: chlorination of the aromatic ring, -29.2, -28.5
CSc1cc(-c2ccccc2)ccn1 + ClCl = ClCSc1cc(-c2ccccc2)ccn1 + Cl: chlorination of a saturated carbon, -26.2, -25.1
CSc1cc(-c2ccccc2)ccn1 + OO = CS(=O)c1cc(-c2ccccc2)ccn1 + O: oxidation of the sulfur atom with hydrogen peroxide, -49.3, -47.6
CSc1cc(-c2ccccc2)ccn1 + O[N+](=O)[O-] = CSc1nccc(-c2ccccc2)c1[N+](=O)[O-] + O: nitration of the aromatic ring with nitric acid, -22.6, -21.1
CSc1cc(-c2ccccc2)ccn1 + ClCl = CSc1cc(-c2ccc(Cl)cc2)ccn1 + Cl: chlorination of the aromatic ring, -29.2, -28.7
CSc1cc(-c2ccccc2)ccn1 + O[N+](=O)[O-] = CSc1cc(-c2ccccc2)cc([N+](=O)[O-])n1 + O: nitration of the aromatic ring with nitric acid, -29.5, -28.1